Computed electron affinities of radicals (isolated molecules, 298.15 K, machine-learned potential, ±2 kJ/mol)

| radical | anion | electron affinity (kJ/mol) |
| --- | --- | --- |
| [CH2]C(=O)CCOC(=O)OCOC(C)=O | [CH2-]C(=O)CCOC(=O)OCOC(C)=O | 224 |
| [CH2]C(=O)OCOC(=O)OCCC(C)=O | [CH2-]C(=O)OCOC(=O)OCCC(C)=O | 218 |
| [CH2]C(=O)COC(=O)OCBr | [CH2-]C(=O)COC(=O)OCBr | 226 |
| CC(=O)[CH]OC(=O)OCBr | CC(=O)[CH-]OC(=O)OCBr | 213 |